Computed reaction energies (isolated molecules, 298.15 K, from a machine-learned potential, ±0.03 eV)

reaction,type,reaction enthalpy (eV),Gibbs energy of reaction (eV)
C=Cc1coc(CN)n1 + Br → CC(Br)c1coc(CN)n1,addition of hydrogen bromide to the C=C bond,-0.661,-0.202
C=Cc1coc(CN)n1 + ClCl → C=Cc1nc(CN)oc1Cl + Cl,chlorination of the aromatic ring,-1.133,-1.112
C=Cc1coc(N(C)C)n1 + Br → CC(Br)c1coc(N(C)C)n1,addition of hydrogen bromide to the C=C bond,-0.667,-0.205
C=Cc1coc(N(C)C)n1 + C → C=C + Cc1coc(N(C)C)n1,exchange of groups with methane,0.320,0.271
C=Cc1coc(N)n1 + Br → CC(Br)c1coc(N)n1,addition of hydrogen bromide to the C=C bond,-0.663,-0.211
C=Cc1coc(N)n1 + Cl → CC(Cl)c1coc(N)n1,addition of hydrogen chloride to the C=C bond,-0.588,-0.133
C=Cc1coc(NC(C)=O)n1 + Br → CC(=O)Nc1nc(CCBr)co1,addition of hydrogen bromide to the C=C bond,-0.634,-0.163
C=Cc1coc(NC(C)=O)n1 + O → CC(=O)Nc1nc(C(C)O)co1,addition of water to the C=C bond,-0.379,0.097